Effects of one substituent, computed (gas phase, 298.15 K, from a machine-learned potential, ±0.03 eV)

Bond dissociation enthalpy:

substituent: molecule, product, bond dissociation enthalpy (eV)
4-methoxyphenyl: COc1ccc(C2CCC=C2N(C)C)cc1, COc1ccc([C]2CCC=C2N(C)C)cc1 + [H], 3.459
phenyl: CN(C)C1=CCCC1c1ccccc1, CN(C)C1=CCC[C]1c1ccccc1 + [H], 3.460
chloromethyl: CN(C)C1=CCCC1CCl, CN(C)C1=CCC[C]1CCl + [H], 3.692
H: CN(C)C1=CCCC1, CN(C)C1=CCC[CH]1 + [H], 3.740
ethyl: CCC1CCC=C1N(C)C, CC[C]1CCC=C1N(C)C + [H], 3.742
methoxy: COC1CCC=C1N(C)C, CO[C]1CCC=C1N(C)C + [H], 3.761
fluoro: CN(C)C1=CCCC1F, CN(C)C1=CCC[C]1F + [H], 3.930

amino: NCNC(=O)c1cccc(Cc2ccccc2)c1, NCNC(=O)c1c[c]cc(Cc2ccccc2)c1 + [H], 4.881
methyl: CCNC(=O)c1cccc(Cc2ccccc2)c1, CCNC(=O)c1c[c]cc(Cc2ccccc2)c1 + [H], 4.881
H: CNC(=O)c1cccc(Cc2ccccc2)c1, CNC(=O)c1c[c]cc(Cc2ccccc2)c1 + [H], 4.885
hydroxy: O=C(NCO)c1cccc(Cc2ccccc2)c1, O=C(NCO)c1c[c]cc(Cc2ccccc2)c1 + [H], 4.889
mercapto: O=C(NCS)c1cccc(Cc2ccccc2)c1, O=C(NCS)c1c[c]cc(Cc2ccccc2)c1 + [H], 4.890
fluoro: O=C(NCF)c1cccc(Cc2ccccc2)c1, O=C(NCF)c1c[c]cc(Cc2ccccc2)c1 + [H], 4.891
chloro: O=C(NCCl)c1cccc(Cc2ccccc2)c1, O=C(NCCl)c1c[c]cc(Cc2ccccc2)c1 + [H], 4.891
bromo: O=C(NCBr)c1cccc(Cc2ccccc2)c1, O=C(NCBr)c1c[c]cc(Cc2ccccc2)c1 + [H], 4.893

Proton affinity:

substituent: molecule, product, proton affinity (eV)
formyl: O=CCSSCOC(F)(F)F, O=CC[SH+]SCOC(F)(F)F, 8.000
H: CSSCOC(F)(F)F, C[SH+]SCOC(F)(F)F, 8.074
4-pyridyl: FC(F)(F)OCSSCc1ccncc1, FC(F)(F)OCS[SH+]Cc1ccncc1, 8.080
vinyl: C=CCSSCOC(F)(F)F, C=CC[SH+]SCOC(F)(F)F, 8.185
propargyl: C#CCCSSCOC(F)(F)F, C#CCC[SH+]SCOC(F)(F)F, 8.227
2-oxopropyl: CC(=O)CCSSCOC(F)(F)F, CC(=O)CC[SH+]SCOC(F)(F)F, 8.427